## Conformers of C=C/C=C(\C(=O)OC(C)=O)c1cccs1, calculated (isolated molecules, atoms numbered as in the SMILES, hydrogens last, machine-learned potential, ±0.4 kJ/mol)

| conformer | shape | relative energy (kJ/mol) |
| --- | --- | --- |
| 1 | C1-C2-C3-C4 -179°; C3-C4-C5-O6 33°; C4-C5-O7-C8 50°; C5-O7-C8-C9 -165°; C3-C4-C11-C12 -147° | 0.00 |
| 2 | C1-C2-C3-C4 -179°; C3-C4-C5-O6 -129°; C4-C5-O7-C8 -151°; C5-O7-C8-C9 -150°; C3-C4-C11-C12 166° | 6.98 |
| 3 | C1-C2-C3-C4 -179°; C3-C4-C5-O6 -26°; C4-C5-O7-C8 144°; C5-O7-C8-C9 161°; C3-C4-C11-C12 -37° | 7.43 |
| 4 | C1-C2-C3-C4 179°; C3-C4-C5-O6 33°; C4-C5-O7-C8 -170°; C5-O7-C8-C9 42°; C3-C4-C11-C12 -152° | 8.03 |
| 5 | C1-C2-C3-C4 179°; C3-C4-C5-O6 -28°; C4-C5-O7-C8 168°; C5-O7-C8-C9 -55°; C3-C4-C11-C12 -37° | 8.74 |